# Heats of reaction (computed, isolated molecules, 298.15 K, from a machine-learned potential, ±3 kJ/mol)

| reaction | reaction enthalpy (kJ/mol) |
| --- | --- |
| O=C(c1cccs1)C1CC1 + C#N ⇌ N#CC(O)(c1cccs1)C1CC1 | -16 |
| C(=CC1CCCc2nonc2N1)C1CCc2cnccc2C1 + [H][H] ⇌ c1cc2c(cn1)CCC(CCC1CCCc3nonc3N1)C2 | -115 |
| NC#CCSC1CCC1[N+](=O)[O-] + ClCl ⇌ NC#CC(Cl)SC1CCC1[N+](=O)[O-] + Cl | -113 |
| CSC(C=O)C1C(C=O)N1C=O + C#N ⇌ CSC(C(O)C#N)C1C(C=O)N1C=O | -45 |
| CS(=O)(=O)CC(N)C(=O)NCC(N)=O + O ⇌ CS(=O)(=O)CC(N)C(=O)O + NCC(N)=O | 47 |
| NC(=O)c1ccc(-c2ccccc2)o1 + C ⇌ Cc1ccc(-c2ccccc2)o1 + NC=O | 33 |
| CCC(C)C(=O)N=[N+]=[N-] + [H][H] ⇌ CCC(C)C(N)=O + N#N | -346 |
| C=Cc1c(CN)cccc1SC + OO ⇌ C=Cc1c(CN)cccc1S(C)=O + O | -215 |
| COC(=O)C1CC(C(C)=O)CCC1=O + C#N ⇌ COC(=O)C1CC(C(C)(O)C#N)CCC1=O | -43 |
| COC(=O)C=C(C)C1CC1 + ClCl ⇌ COC(=O)C=C(C)C1CC1Cl + Cl | -113 |
| C=CC(OC#N)C(=O)O + BrBr ⇌ N#COC(C(=O)O)C(Br)CBr | -109 |